Calculated conformers (gas phase, atoms numbered as in the SMILES, hydrogens last, from a machine-learned potential, ±0.004 eV)

**C[P@](CCCO)[C@H]1CCCC[C@@H]2CSCC[C@H]21**

conformer: shape | relative energy (eV)
1: C1-P2-C3-C4 78°; P2-C3-C4-C5 60°; C3-C4-C5-O6 -79°; C4-C5-O6-H27 64°; C1-P2-C7-C8 65°; C11 on C12 equatorial; C7 on C17 equatorial | 0.000
2: C1-P2-C3-C4 76°; P2-C3-C4-C5 177°; C3-C4-C5-O6 177°; C4-C5-O6-H27 62°; C1-P2-C7-C8 174°; C11 on C12 equatorial; C7 on C17 equatorial | 0.016
3: C1-P2-C3-C4 74°; P2-C3-C4-C5 173°; C3-C4-C5-O6 178°; C4-C5-O6-H27 179°; C1-P2-C7-C8 173°; C11 on C12 equatorial; C7 on C17 equatorial | 0.023
4: C1-P2-C3-C4 86°; P2-C3-C4-C5 179°; C3-C4-C5-O6 -61°; C4-C5-O6-H27 -180°; C1-P2-C7-C8 65°; C11 on C12 equatorial; C7 on C17 equatorial | 0.050
5: C1-P2-C3-C4 -51°; P2-C3-C4-C5 -180°; C3-C4-C5-O6 177°; C4-C5-O6-H27 65°; C1-P2-C7-C8 171°; C11 on C12 equatorial; C7 on C17 equatorial | 0.053

**CSc1cccc2cc(C(N)=O)[nH]c12**

1: C1-S2-C3-C4 -102°; C8-C9-C10-N11 -3°; C9-C10-N11-H22 -14° | 0.000
2: C1-S2-C3-C4 -88°; C8-C9-C10-N11 -161°; C9-C10-N11-H22 31° | 0.168

**CO[C@H](Cl)CCC1CC1**

1: C1-O2-C3-Cl4 -69°; O2-C3-C5-C6 -177°; C3-C5-C6-C7 61°; C5-C6-C7-C8 -161° | 0.000
2: C1-O2-C3-Cl4 -70°; O2-C3-C5-C6 -65°; C3-C5-C6-C7 -178°; C5-C6-C7-C8 -154° | 0.014
3: C1-O2-C3-Cl4 -70°; O2-C3-C5-C6 -65°; C3-C5-C6-C7 -177°; C5-C6-C7-C8 82° | 0.018
4: C1-O2-C3-Cl4 -69°; O2-C3-C5-C6 56°; C3-C5-C6-C7 180°; C5-C6-C7-C8 -82° | 0.019
5: C1-O2-C3-Cl4 -69°; O2-C3-C5-C6 -177°; C3-C5-C6-C7 175°; C5-C6-C7-C8 82° | 0.019

**O=C1C[C@H](CCO)C(=O)N1**

1: C3-C4-C5-C6 171°; C4-C5-C6-O7 80°; C5-C6-O7-H18 -59°; hydrogen bond O7-H···O9 1.88 Å | 0.000
2: C3-C4-C5-C6 -168°; C4-C5-C6-O7 -45°; C5-C6-O7-H18 83°; hydrogen bond O7-H···O9 2.13 Å | 0.002
3: C3-C4-C5-C6 -50°; C4-C5-C6-O7 -46°; C5-C6-O7-H18 -58° | 0.010
4: C3-C4-C5-C6 76°; C4-C5-C6-O7 -61°; C5-C6-O7-H18 -176° | 0.042
5: C3-C4-C5-C6 -75°; C4-C5-C6-O7 55°; C5-C6-O7-H18 -176° | 0.049

**O[C@H]([C@H]1C[C@H]2N[C@H]3SCC[C@H]3[C@@H]2CN1)N1CCNC1**

1: H20-O1-C2-C3 -67°; O1-C2-C3-C4 56°; O1-C2-N15-C16 -73°; C2 on C3 equatorial; N6 on C5 equatorial; C11 on C12 equatorial | 0.000
2: H20-O1-C2-C3 -31°; O1-C2-C3-C4 -68°; O1-C2-N15-C16 -83°; C2 on C3 equatorial; N6 on C5 equatorial; C11 on C12 equatorial; hydrogen bond O1-H···N14 2.15 Å | 0.025
3: H20-O1-C2-C3 40°; O1-C2-C3-C4 55°; O1-C2-N15-C16 -70°; C2 on C3 equatorial; N6 on C5 equatorial; C11 on C12 equatorial | 0.060
4: H20-O1-C2-C3 106°; O1-C2-C3-C4 53°; O1-C2-N15-C16 -65°; C2 on C3 equatorial; N6 on C5 equatorial; C11 on C12 equatorial; hydrogen bond O1-H···N18 1.93 Å | 0.090
5: H20-O1-C2-C3 -36°; O1-C2-C3-C4 -63°; O1-C2-N15-C16 -51°; C2 on C3 equatorial; N6 on C5 equatorial; C11 on C12 equatorial; hydrogen bond O1-H···N14 2.18 Å | 0.108

**O[C@H]([C@H]1C[C@@H]2N[C@H]3SCC[C@H]3[C@@H]2CN1)N1CCNC1**

1: H20-O1-C2-C3 -162°; O1-C2-C3-C4 60°; O1-C2-N15-C16 53°; C2 on C3 equatorial; N6 on C5 axial; C11 on C12 equatorial | 0.000
2: H20-O1-C2-C3 -155°; O1-C2-C3-C4 60°; O1-C2-N15-C16 -75°; C2 on C3 equatorial; N6 on C5 axial; C11 on C12 equatorial | 0.022
3: H20-O1-C2-C3 -33°; O1-C2-C3-C4 -65°; O1-C2-N15-C16 -59°; C2 on C3 equatorial; N6 on C5 axial; C11 on C12 equatorial; hydrogen bond O1-H···N14 2.15 Å | 0.064
4: H20-O1-C2-C3 34°; O1-C2-C3-C4 -177°; O1-C2-N15-C16 -31°; C2 on C3 equatorial; N6 on C5 axial; C11 on C12 equatorial; hydrogen bond O1-H···N14 2.04 Å | 0.086
5: H20-O1-C2-C3 -76°; O1-C2-C3-C4 -178°; O1-C2-N15-C16 54°; C2 on C3 equatorial; N6 on C5 axial; C11 on C12 equatorial | 0.103